Computed geometry and vibrations (gas phase, Å, at the energy minimum):

**C1COC[C@H]2CNC[C@H]2OC1, C8H15NO2**

Vibrational wavenumbers, cm⁻¹: 58, 118, 170, 218, 248, 257, 291, 320, 394, 401, 469, 541, 576, 625, 687, 779, 831, 841, 892, 907, 920, 943, 966, 979, 1014, 1036, 1049, 1077, 1101, 1122, 1136, 1155, 1166, 1190, 1225, 1266, 1273, 1281, 1288, 1294, 1313, 1329, 1338, 1358, 1380, 1390, 1399, 1412, 1421, 1436, 1471, 1482, 1497, 1499, 1507, 1513, 1523, 3000, 3020, 3022, 3026, 3035, 3042, 3055, 3063, 3078, 3081, 3084, 3100, 3111, 3120, 3515
Zero-point energy: 6.368 eV
Entropy at 298.15 K (vibrations below 60 cm^-1 counted as 60): 402.1 J/(mol K)
Rotational constants (GHz): 2.160, 0.856, 0.683

26
C8H15NO2
H 0.913 -0.786 -1.427
C 2.461 -0.642 0.143
C 1.761 1.455 0.839
H 3.130 -1.092 -0.588
H -3.091 -0.190 -1.521
H 1.050 1.524 -1.181
H 1.987 2.520 0.852
H -2.169 -0.857 1.304
H -0.974 0.938 1.000
H -0.891 -1.815 -1.269
O 0.168 -1.265 0.424
H 2.404 -1.303 1.007
C 0.759 1.045 -0.241
C -2.271 -1.107 0.248
C -0.994 -1.819 -0.180
H -3.111 -1.802 0.175
C -2.608 0.122 -0.595
H -1.036 -2.856 0.154
H 3.445 1.102 -0.220
O -1.471 0.847 -1.015
N 2.966 0.672 0.561
H -0.836 2.456 0.104
C 1.018 -0.469 -0.388
H 1.381 1.174 1.825
H -3.306 0.772 -0.056
C -0.684 1.375 0.044

**COC(=O)[C@H]1CCC=C[C@H]1CN, C9H15NO2**

Vibrational wavenumbers, cm⁻¹: 50, 67, 117, 132, 156, 173, 206, 229, 268, 276, 302, 318, 362, 432, 469, 513, 562, 672, 712, 749, 775, 843, 862, 877, 891, 955, 984, 993, 1007, 1013, 1057, 1074, 1083, 1112, 1136, 1169, 1184, 1197, 1212, 1226, 1257, 1274, 1282, 1331, 1348, 1353, 1376, 1385, 1419, 1422, 1428, 1479, 1483, 1492, 1497, 1506, 1508, 1666, 1702, 1779, 3011, 3016, 3043, 3052, 3058, 3063, 3069, 3075, 3104, 3146, 3146, 3169, 3179, 3520, 3605
Zero-point energy: 6.426 eV
Entropy at 298.15 K (vibrations below 60 cm^-1 counted as 60): 454.1 J/(mol K)
Rotational constants (GHz): 1.518, 0.690, 0.579

27
C9H15NO2
C -0.338 -1.056 0.036
H 2.014 -0.156 -1.551
C 1.074 0.970 0.517
C -0.312 0.389 0.576
H -0.203 -0.583 -2.067
H 0.236 -1.683 0.723
C -1.762 -1.539 0.002
H -3.443 1.210 -0.573
H -1.908 -2.610 -0.077
H -3.054 1.078 1.123
C 0.289 -1.250 -1.352
H 3.279 2.033 1.431
H 2.155 -1.693 -2.058
H 0.051 -2.267 -1.665
H 3.663 0.505 0.612
C -2.828 -0.736 0.039
C -2.736 0.759 0.126
H -0.587 0.330 1.632
C -1.325 1.261 -0.156
H 3.647 0.574 2.395
O 1.485 1.705 -0.350
N 1.747 -1.108 -1.343
C 3.194 0.951 1.486
H -1.121 1.233 -1.227
H -1.219 2.301 0.153
O 1.820 0.559 1.550
H -3.818 -1.175 0.017

**COC(=O)[C@H]1CCC=C[C@@H]1CN, C9H15NO2**

Vibrational wavenumbers, cm⁻¹: 45, 83, 109, 137, 151, 166, 196, 237, 263, 287, 311, 328, 358, 434, 466, 502, 550, 685, 707, 744, 784, 828, 877, 885, 912, 973, 983, 995, 1002, 1034, 1061, 1064, 1098, 1116, 1133, 1175, 1185, 1197, 1216, 1224, 1232, 1271, 1298, 1323, 1339, 1355, 1375, 1379, 1420, 1428, 1432, 1479, 1485, 1496, 1500, 1508, 1519, 1656, 1704, 1782, 2980, 3013, 3020, 3037, 3055, 3061, 3062, 3068, 3092, 3143, 3143, 3171, 3176, 3499, 3591
Zero-point energy: 6.422 eV
Entropy at 298.15 K (vibrations below 60 cm^-1 counted as 60): 453.4 J/(mol K)
Rotational constants (GHz): 1.396, 0.728, 0.539

27
C9H15NO2
O 0.739 2.128 0.003
H -0.549 3.430 1.897
N 1.217 0.130 2.254
C -0.218 1.424 0.224
H -0.069 0.382 -2.268
C 1.009 -2.031 -0.827
H -1.996 -1.886 -1.602
C 0.075 -2.386 -1.712
H -1.256 -1.540 -3.147
C 1.302 -1.070 1.427
H -2.299 3.478 1.549
H -1.091 -0.489 0.464
H 1.893 0.818 1.948
C -0.834 -0.068 -1.632
H 0.154 -3.345 -2.207
H 2.279 -1.566 1.470
H -1.742 0.528 -1.735
H 1.835 -2.706 -0.631
H -1.109 3.877 0.278
C -1.083 -1.503 -2.070
H 1.776 -0.089 -0.411
C -0.342 -0.022 -0.180
C 0.990 -0.754 -0.035
O -1.349 1.877 0.783
C -1.317 3.259 1.147
H 1.422 -0.090 3.219
H 0.562 -1.785 1.794

**COc1ncncc1C(=O)O, C6H6N2O3**

Vibrational wavenumbers, cm⁻¹: 62, 109, 122, 187, 204, 266, 278, 395, 396, 402, 546, 579, 648, 673, 685, 754, 779, 817, 882, 977, 1033, 1049, 1101, 1184, 1186, 1200, 1243, 1254, 1309, 1350, 1414, 1436, 1461, 1495, 1509, 1512, 1611, 1634, 1823, 3075, 3166, 3188, 3198, 3207, 3678
Zero-point energy: 3.414 eV
Entropy at 298.15 K (vibrations below 60 cm^-1 counted as 60): 400.7 J/(mol K)
Rotational constants (GHz): 1.477, 1.181, 0.659

17
C6H6N2O3
H -0.645 2.700 -0.879
O -1.201 -3.031 0.878
C -0.606 1.916 -1.629
O -2.079 -1.673 -0.633
C 1.946 0.655 1.140
H -1.423 2.013 -2.334
C -0.070 -0.990 0.539
H 0.352 1.946 -2.137
H -1.884 -0.800 -1.005
H 0.825 -2.251 2.001
C 0.093 0.258 -0.082
O -0.800 0.633 -1.013
N 1.085 1.078 0.209
C 0.894 -1.303 1.485
N 1.911 -0.493 1.801
H 2.757 1.330 1.375
C -1.157 -1.988 0.284

**COCCC(=O)N=[N+]=[N-], C4H7N3O2**

Vibrational wavenumbers, cm⁻¹: 23, 60, 101, 128, 149, 224, 256, 310, 351, 499, 525, 566, 607, 714, 861, 898, 1007, 1043, 1079, 1138, 1174, 1189, 1204, 1226, 1265, 1287, 1395, 1430, 1461, 1482, 1501, 1511, 1526, 1773, 2210, 2996, 3002, 3043, 3058, 3062, 3132, 3147
Zero-point energy: 3.324 eV
Entropy at 298.15 K (vibrations below 60 cm^-1 counted as 60): 407.4 J/(mol K)
Rotational constants (GHz): 4.057, 0.771, 0.735

16
C4H7N3O2
N -0.939 1.656 1.910
H 1.174 -0.576 -2.556
C 0.125 -0.875 -2.475
H -1.367 -0.642 1.148
H 0.127 -1.073 1.979
O 1.149 1.385 0.940
C -0.285 -0.539 1.120
O -0.413 -0.501 -1.228
C 0.094 0.910 1.275
N -0.612 2.854 2.072
H -0.453 -0.369 -3.242
H 0.055 -1.957 -2.626
H 1.346 -0.904 -0.229
H 0.128 -2.198 -0.185
N -0.405 3.942 2.256
C 0.274 -1.113 -0.160

**C=CC/C=C/Cl, C5H7Cl**

Vibrational wavenumbers, cm⁻¹: 70, 88, 174, 256, 335, 382, 470, 663, 792, 819, 914, 941, 960, 967, 1020, 1070, 1142, 1229, 1282, 1315, 1319, 1335, 1457, 1482, 1675, 1694, 3033, 3080, 3143, 3158, 3176, 3208, 3238
Zero-point energy: 2.845 eV
Entropy at 298.15 K (vibrations below 60 cm^-1 counted as 60): 351.8 J/(mol K)
Rotational constants (GHz): 13.432, 0.937, 0.915

13
C5H7Cl
H 1.659 -0.762 -0.342
H -1.281 -0.072 -0.938
H 1.989 -0.013 -2.633
Cl -0.688 1.213 3.547
H -0.890 -0.888 2.460
H -0.317 1.602 0.754
C 1.010 0.011 -2.176
C 0.818 -0.401 -0.924
H -0.768 -1.386 0.115
H 0.189 0.382 -2.775
C -0.506 0.554 0.946
C -0.703 0.141 2.193
C -0.512 -0.382 -0.228